Computed forces (±0.2 kcal/mol/Å), one bond to hydrogen stretched or pressed. Atoms in the order of the SMILES, hydrogens last

| molecule | bond | relaxed length (Å) | length (Å) | force on H, away from its neighbour (kcal/mol/Å) | energy above the relaxed shape (kcal/mol) |
| --- | --- | --- | --- | --- | --- |
| Fc1ccc([C@@H]2CC[C@H]2S)cc1 | C3–H13 | 1.079 | 0.994 | 90.9 | 3.6 |